## Tautomeric equilibria, computed (isolated molecules, 298.15 K, ±0.3 to 0.7 kcal/mol)

tautomer A: tautomer B; ΔH (A to B) (kcal/mol); ΔG (A to B) (kcal/mol); B at equilibrium (%)
C#CCC(C=O)COC: C#CCC(=CO)COC; 6.2; 6.8; <1
CC(CCC=O)c1ccccc1: CC(CC=CO)c1ccccc1; 8.2; 8.7; <1
COC(=O)c1c[nH]c2cc(CN)ccc12: COC(O)=C1C=Nc2cc(CN)ccc21; 30.2; 29.7; <1
COC(=O)c1c[nH]c2cc(CN)ccc12: COC(=O)C1C=Nc2cc(CN)ccc21; 16.5; 16.2; <1
CCCNC(=O)C(C)C(F)(F)F: CCCN=C(O)C(C)C(F)(F)F; 14.6; 14.8; <1
CCCNC(=O)C(C)C(F)(F)F: CCCNC(O)=C(C)C(F)(F)F; 22.3; 22.2; <1
CC(=O)NC1CCC(OC(F)(F)F)CC1: CC(O)=NC1CCC(OC(F)(F)F)CC1; 14.4; 15.0; <1
CC(=O)NC1CCC(OC(F)(F)F)CC1: C=C(O)NC1CCC(OC(F)(F)F)CC1; 24.9; 25.7; <1
COc1cccc(NC(=O)CS)c1: COc1cccc(NC(O)=CS)c1; 19.7; 19.8; <1
COc1cccc(NC(=O)CS)c1: COc1cccc(N=C(O)CS)c1; 12.2; 12.4; <1
COc1cccc(NC(=O)CS)c1: COc1cccc(NC(O)C=S)c1; 28.5; 28.7; <1
C=CCC(=O)S: C=CCC(O)=S; 4.1; 4.4; <1
C=CCC(=O)S: C=CC=C(O)S; 12.0; 12.2; <1
CC(=O)c1ccc([N+](=O)[O-])o1: C=C(O)c1ccc([N+](=O)[O-])o1; 10.6; 11.1; <1